**Bond dissociation enthalpies, computed (gas phase, 298.15 K, ±2 kJ/mol)**

CCNS(=O)(=O)CNC(C)=O:

bond,radicals formed,bond dissociation enthalpy (kJ/mol)
C-S,CCN[S](=O)=O + [CH2]NC(C)=O,289
N-S,CC[NH] + CC(=O)NC[S](=O)=O,316
C-C,[CH3] + [CH2]NS(=O)(=O)CNC(C)=O,361
C-C,CCNS(=O)(=O)CN[C]=O + [CH3],377
C-N,[CH2]C + CC(=O)NCS([NH])(=O)=O,380
C-H,CCNS(=O)(=O)[CH]NC(C)=O + [H],395
C-H,C[CH]NS(=O)(=O)CNC(C)=O + [H],397
C-H,[CH2]C(=O)NCS(=O)(=O)NCC + [H],412
C-N,CCNS(=O)(=O)C[NH] + C[C]=O,414
C-N,[CH2]S(=O)(=O)NCC + CC([NH])=O,416
C-H,[CH2]CNS(=O)(=O)CNC(C)=O + [H],430
N-H,CC[N]S(=O)(=O)CNC(C)=O + [H],433
N-H,CCNS(=O)(=O)C[N]C(C)=O + [H],463

CCNS(=O)(=O)CS(C)(=O)=O:

bond,radicals formed,bond dissociation enthalpy (kJ/mol)
C-S,[CH2]S(=O)(=O)NCC + C[S](=O)=O,305
C-S,CCN[S](=O)=O + [CH2]S(C)(=O)=O,316
C-S,CCNS(=O)(=O)C[S](=O)=O + [CH3],317
N-S,CC[NH] + CS(=O)(=O)C[S](=O)=O,336
C-C,[CH3] + [CH2]NS(=O)(=O)CS(C)(=O)=O,361
C-N,[CH2]C + CS(=O)(=O)CS([NH])(=O)=O,390
C-H,C[CH]NS(=O)(=O)CS(C)(=O)=O + [H],395
C-H,[CH2]CNS(=O)(=O)CS(C)(=O)=O + [H],429
C-H,CCNS(=O)(=O)[CH]S(C)(=O)=O + [H],431
C-H,[CH2]S(=O)(=O)CS(=O)(=O)NCC + [H],439
N-H,CC[N]S(=O)(=O)CS(C)(=O)=O + [H],439

CCNS(=O)(=O)CSC:

bond,radicals formed,bond dissociation enthalpy (kJ/mol)
C-S,CCN[S](=O)=O + [CH2]SC,280
N-S,CC[NH] + CSC[S](=O)=O,315
C-S,[CH2]S(=O)(=O)NCC + C[S],318
C-S,CCNS(=O)(=O)C[S] + [CH3],320
C-C,[CH3] + [CH2]NS(=O)(=O)CSC,358
C-N,[CH2]C + CSCS([NH])(=O)=O,384
C-H,CCNS(=O)(=O)[CH]SC + [H],391
C-H,C[CH]NS(=O)(=O)CSC + [H],393
C-H,[CH2]SCS(=O)(=O)NCC + [H],401
N-H,CC[N]S(=O)(=O)CSC + [H],424
C-H,[CH2]CNS(=O)(=O)CSC + [H],428

CCNS(=O)(=O)Cc1ccccc1:

bond,radicals formed,bond dissociation enthalpy (kJ/mol)
C-S,CCN[S](=O)=O + [CH2]c1ccccc1,265
N-S,CC[NH] + O=[S](=O)Cc1ccccc1,317
C-C,[CH3] + [CH2]NS(=O)(=O)Cc1ccccc1,364
C-N,[CH2]C + [NH]S(=O)(=O)Cc1ccccc1,376
C-H,CCNS(=O)(=O)[CH]c1ccccc1 + [H],385
C-H,C[CH]NS(=O)(=O)Cc1ccccc1 + [H],393
N-H,CC[N]S(=O)(=O)Cc1ccccc1 + [H],422
C-H,[CH2]CNS(=O)(=O)Cc1ccccc1 + [H],428
C-C,[CH2]S(=O)(=O)NCC + [c]1ccccc1,446
C-H,CCNS(=O)(=O)Cc1c[c]ccc1 + [H],472
C-H,CCNS(=O)(=O)Cc1[c]cccc1 + [H],473
C-H,CCNS(=O)(=O)Cc1cc[c]cc1 + [H],473

CCNS(C)(=O)=O:

bond,radicals formed,bond dissociation enthalpy (kJ/mol)
C-S,CCN[S](=O)=O + [CH3],310
N-S,CC[NH] + C[S](=O)=O,313
C-C,[CH3] + [CH2]NS(C)(=O)=O,358
C-N,[CH2]C + CS([NH])(=O)=O,368
C-H,C[CH]NS(C)(=O)=O + [H],395
N-H,CC[N]S(C)(=O)=O + [H],416
C-H,[CH2]CNS(C)(=O)=O + [H],428
C-H,[CH2]S(=O)(=O)NCC + [H],435

CCS(=O)(=O)NCC(N)=O:

bond,radicals formed,bond dissociation enthalpy (kJ/mol)
N-S,CC[S](=O)=O + [NH]CC(N)=O,305
C-S,[CH2]C + NC(=O)CN[S](=O)=O,313
C-C,[CH2]NS(=O)(=O)CC + N[C]=O,347
C-N,CCS([NH])(=O)=O + [CH2]C(N)=O,357
C-H,CCS(=O)(=O)N[CH]C(N)=O + [H],385
C-C,[CH3] + [CH2]S(=O)(=O)NCC(N)=O,388
C-H,C[CH]S(=O)(=O)NCC(N)=O + [H],417
C-N,CCS(=O)(=O)NC[C]=O + [NH2],420
N-H,CCS(=O)(=O)[N]CC(N)=O + [H],421
C-H,[CH2]CS(=O)(=O)NCC(N)=O + [H],422
N-H,CCS(=O)(=O)NCC([NH])=O + [H],474